Relaxed molecules: computed positions (Å); atoms in no particular order

atom  x (Å)   y (Å)   z (Å)
H1    -1.292  2.005   -0.527
H2    -1.771  1.753   1.180
C3    0.945   -1.343  -0.133
H4    1.703   -1.603  -0.866
S5    1.364   1.140   -1.279
H6    1.367   -1.472  0.865
N7    -1.108  -2.946  -0.397
C8    0.567   0.114   -0.302
O9    -0.457  0.403   0.485
H10   -0.163  2.434   0.772
C11   -0.951  1.748   0.472
C12   -0.205  -2.236  -0.270

Bonds of each atom but hydrogen, with their lengths:
C3: H4 1.086, H6 1.091, C8 1.515, C12 1.462
S5: C8 1.626
N7: C12 1.156
C8: C3 1.515, S5 1.626, O9 1.323
O9: C8 1.323, C11 1.433
C11: H1 1.086, H2 1.083, O9 1.433, H10 1.087
C12: C3 1.462, N7 1.156

Double bond: S5=C8
Triple bond: N7#C12

SMILES: COC(=S)CC#N

Atoms in the order of the SMILES: C11, O9, C8, S5, C3, C12, N7


atom  x (Å)   y (Å)   z (Å)
H1    1.405   2.628   -2.988
O2    -1.397  -2.025  2.388
H3    0.041   -3.655  1.122
C4    -0.209  1.752   0.164
C5    0.411   -2.646  0.971
C6    -0.556  1.706   -1.302
H7    -2.082  0.431   -0.074
H8    -0.040  0.934   -3.880
Si9   0.675   1.385   -2.669
H10   0.999   -0.169  2.305
H11   -0.485  2.491   0.894
H12   1.461   -2.584  1.260
C13   -0.412  -1.675  1.776
C14   -1.067  0.648   -0.358
H15   0.351   -2.389  -0.087
C16   0.191   0.332   0.388
H17   -1.321  2.431   -1.572
H18   -0.695  0.343   2.349
H19   1.656   0.348   -2.293
H20   1.034   -0.055  -0.176
C21   0.040   -0.228  1.784

Bonds of each atom but hydrogen, with their lengths:
O2: C13 1.211
C4: C6 1.507, H11 1.075, C14 1.492, C16 1.492
C5: H3 1.085, H12 1.091, C13 1.506, H15 1.090
C6: C4 1.507, Si9 1.867, C14 1.507, H17 1.088
Si9: H1 1.476, C6 1.867, H8 1.477, H19 1.476
C13: O2 1.211, C5 1.506, C21 1.516
C14: C4 1.492, C6 1.507, H7 1.076, C16 1.496
C16: C4 1.492, C14 1.496, H20 1.086, C21 1.512
C21: H10 1.093, C13 1.516, C16 1.512, H18 1.089

Double bond: O2=C13

C6 [C@@H]: H17, Si9, C14 clockwise seen from C4

SMILES: CC(=O)C[C@@H]1[C@H]2[C@@H]([SiH3])[C@@H]12

Atoms in the order of the SMILES: C5, C13, O2, C21, C16, C4, C6, Si9, C14